Electron affinities of radicals, calculated (gas phase, 298.15 K, ±0.6 kcal/mol)

| radical | anion | electron affinity (kcal/mol) |
| --- | --- | --- |
| [CH2]C(=O)NC1CCC(C(N)=O)C1=O | [CH2-]C(=O)NC1CCC(C(N)=O)C1=O | 43.6 |
| CC(=O)[N]C1CCC(C(N)=O)C1=O | CC(=O)[N-]C1CCC(C(N)=O)C1=O | 75.0 |
| CC(=O)N[C]1CCC(C(N)=O)C1=O | CC(=O)N[C-]1CCC(C(N)=O)C1=O | 51.2 |
| CC(=O)NC1CC[C](C(N)=O)C1=O | CC(=O)NC1CC[C-](C(N)=O)C1=O | 69.7 |
| CC(=O)NC1CCC(C([NH])=O)C1=O | CC(=O)NC1CCC(C([NH-])=O)C1=O | 81.9 |